Reaction thermochemistry (computed, gas phase, 298.15 K, ±3 kJ/mol):

reaction: ΔH (kJ/mol) | ΔG (kJ/mol) | log10 K
CC(=O)NC1CCCC1Br -> CC(=O)NC1C=CCC1 + Br: 72.7 | 26.2 | -4.6
CC(=O)NC1CCCC1Br + N -> CC(=O)NC1CCCC1N + Br: 21.0 | 23.4 | -4.1
COc1ccc2ccc(OC)nc2c1 + ClCl -> COc1ccc2cc(Cl)c(OC)cc2n1 + Cl: -114.1 | -111.8 | 19.6
COc1ccc2ccc(OC)nc2c1 + ClCl -> COc1ccc2ccc(OCCl)cc2n1 + Cl: -124.4 | -121.4 | 21.3
N=C(CS)OCB(O)O + [H][H] -> NC(CS)OCB(O)O: -58.8 | -25.0 | 4.4
N=C(CS)OCB(O)O + ClCl -> N=C(CS)OC(Cl)B(O)O + Cl: -114.7 | -111.1 | 19.5